## Computed electron affinities of radicals (isolated molecules, 298.15 K, ±0.5 kcal/mol)

radical	anion	electron affinity (kcal/mol)
[CH2]C(=O)NC1CCCS1	[CH2-]C(=O)NC1CCCS1	39.1
CC(=O)[N]C1CCCS1	CC(=O)[N-]C1CCCS1	63.2
[CH2]C(=O)NC1CCNCO1	[CH2-]C(=O)NC1CCNCO1	38.9
CC(=O)[N]C1CCNCO1	CC(=O)[N-]C1CCNCO1	69.9
CC(=O)NC1CC[N]CO1	CC(=O)NC1CC[N-]CO1	38.9
[CH2]C(=O)NC1CCNc2nc3ccccc3nc2C1	[CH2-]C(=O)NC1CCNc2nc3ccccc3nc2C1	43.0
CC(=O)[N]C1CCNc2nc3ccccc3nc2C1	CC(=O)[N-]C1CCNc2nc3ccccc3nc2C1	70.2
CC(=O)NC1CC[N]c2nc3ccccc3nc2C1	CC(=O)NC1CC[N-]c2nc3ccccc3nc2C1	60.0